## Calculated bond dissociation enthalpies of OCC(CO)CCc1ccccc1 (gas phase, 298.15 K, machine-learned potential, ±0.02 eV)

| bond | radicals formed | bond dissociation enthalpy (eV) |
| --- | --- | --- |
| C-O | [OH] (hydroxyl radical) + [CH2]C(CO)CCc1ccccc1 | 4.126 |
| C-C | [CH2]O + OC[CH]CCc1ccccc1 | 3.783 |
| C-C | OC[CH]CO + [CH2]Cc1ccccc1 | 3.912 |
| C-C | [CH2]C(CO)CO + [CH2]c1ccccc1 (benzyl radical) | 3.351 |
| C-C | [CH2]CC(CO)CO + [c]1ccccc1 (phenyl radical) | 4.455 |
| O-H | [O]CC(CO)CCc1ccccc1 + [H] (hydrogen atom) | 4.594 |
| C-H | O[CH]C(CO)CCc1ccccc1 + [H] (hydrogen atom) | 4.096 |
| C-H | OC[C](CO)CCc1ccccc1 + [H] (hydrogen atom) | 4.272 |
| C-H | OCC([CH]Cc1ccccc1)CO + [H] (hydrogen atom) | 4.289 |
| C-H | OCC(CO)C[CH]c1ccccc1 + [H] (hydrogen atom) | 3.756 |
| C-H | OCC(CO)CCc1[c]cccc1 + [H] (hydrogen atom) | 4.852 |
| C-H | OCC(CO)CCc1c[c]ccc1 + [H] (hydrogen atom) | 4.872 |
| C-H | OCC(CO)CCc1cc[c]cc1 + [H] (hydrogen atom) | 4.878 |